Relaxed molecules: calculated positions (Å); atoms in the order of the SMILES, hydrogens last

C=CCC(=O)/N=C\[C@@H]1CO1

19
C=CCC(=O)/N=C\[C@@H]1CO1
C -0.487 1.200 1.852
C -0.718 1.583 0.598
C 0.340 2.111 -0.328
C 0.592 1.094 -1.425
O 0.074 1.146 -2.515
N 1.535 0.114 -1.077
C 1.192 -1.064 -0.756
C -0.189 -1.587 -0.659
C -0.519 -2.483 0.454
O -0.294 -3.000 -0.851
H 0.500 1.276 2.289
H -1.281 0.816 2.476
H -1.716 1.500 0.185
H 0.009 3.030 -0.808
H 1.263 2.291 0.221
H 1.974 -1.784 -0.519
H -0.977 -1.002 -1.118
H 0.246 -2.723 1.182
H -1.544 -2.522 0.798

Double bonds: C1=C2, C4=O5, N6=C7

N6=C7 Z: C4 and C8 on the same side

S[C@@H]1O[C@H]1C1CC1

15
S[C@@H]1O[C@H]1C1CC1
S -1.420 -3.017 0.760
C -0.691 -1.584 0.002
O 0.705 -1.363 0.154
C -0.211 -0.411 0.725
C -0.194 0.950 0.126
C 1.136 1.597 -0.144
C 0.278 1.132 -1.285
H -0.931 -2.785 1.984
H -1.064 -1.453 -1.008
H -0.251 -0.452 1.810
H -0.989 1.596 0.469
H 2.014 1.008 0.072
H 1.230 2.658 0.033
H -0.221 1.874 -1.889
H 0.611 0.248 -1.809